Computed conformers (gas phase, atoms numbered as in the SMILES, hydrogens last, machine-learned potential, ±0.1 kcal/mol)

N#C[C@@](N)(CO)CC=O

conformer	shape	relative energy (kcal/mol)
1	C2-C3-N4-H10 -66°; C2-C3-C5-O6 -180°; C3-C5-O6-H14 47°; C2-C3-C7-C8 66°; C3-C7-C8-O9 9°; hydrogen bond N4-H···O9 2.15 Å; hydrogen bond O6-H···N4 2.27 Å	0.00
2	C2-C3-N4-H10 59°; C2-C3-C5-O6 57°; C3-C5-O6-H14 -70°; C2-C3-C7-C8 63°; C3-C7-C8-O9 5°; hydrogen bond N4-H···O9 2.24 Å	0.71
3	C2-C3-N4-H10 175°; C2-C3-C5-O6 60°; C3-C5-O6-H14 -72°; C2-C3-C7-C8 176°; C3-C7-C8-O9 -3°; hydrogen bond N4-H···O9 2.22 Å	2.01
4	C2-C3-N4-H10 -62°; C2-C3-C5-O6 -68°; C3-C5-O6-H14 -86°; C2-C3-C7-C8 62°; C3-C7-C8-O9 10°; hydrogen bond N4-H···O9 2.20 Å	2.74
5	C2-C3-N4-H10 -50°; C2-C3-C5-O6 71°; C3-C5-O6-H14 82°; C2-C3-C7-C8 -173°; C3-C7-C8-O9 81°; hydrogen bond O6-H···O9 2.15 Å	2.79

17
N#C[C@@](N)(CO)CC=O conformer 1, 0.00 kcal/mol
N 1.163 2.278 1.381
C 0.664 1.433 0.769
C 0.038 0.388 -0.072
N -1.416 0.489 -0.125
C 0.547 0.581 -1.511
O -0.019 -0.378 -2.366
C 0.451 -0.993 0.433
C -0.050 -1.362 1.802
O -0.858 -0.726 2.435
H -1.801 0.297 0.792
H -1.684 1.434 -0.373
H 0.304 1.600 -1.828
H 1.629 0.462 -1.547
H -0.963 -0.385 -2.167
H 1.540 -1.079 0.438
H 0.086 -1.744 -0.273
H 0.371 -2.295 2.214

17
N#C[C@@](N)(CO)CC=O conformer 2, 0.71 kcal/mol
N 1.310 -2.226 -0.763
C 0.643 -1.354 -0.393
C -0.150 -0.249 0.204
N -1.563 -0.556 0.337
C 0.416 -0.025 1.616
O 1.792 0.270 1.612
C 0.035 1.018 -0.623
C -0.466 0.928 -2.037
O -1.063 -0.019 -2.490
H -1.691 -1.378 0.912
H -1.951 -0.758 -0.576
H -0.097 0.831 2.047
H 0.193 -0.905 2.226
H 2.275 -0.524 1.368
H 1.087 1.307 -0.640
H -0.509 1.831 -0.133
H -0.259 1.810 -2.665

17
N#C[C@@](N)(CO)CC=O conformer 3, 2.01 kcal/mol
N 1.173 -2.755 0.468
C 0.887 -1.663 0.216
C 0.419 -0.308 -0.138
N 1.475 0.359 -0.888
C -0.883 -0.495 -0.947
O -1.889 -1.161 -0.216
C 0.154 0.444 1.169
C -0.253 1.881 1.006
O -0.336 2.470 -0.046
H 1.130 1.259 -1.200
H 1.731 -0.184 -1.702
H -0.637 -1.023 -1.872
H -1.270 0.489 -1.199
H -1.645 -2.087 -0.133
H -0.631 -0.059 1.737
H 1.054 0.432 1.789
H -0.481 2.400 1.952

17
N#C[C@@](N)(CO)CC=O conformer 4, 2.74 kcal/mol
N 1.263 2.420 0.563
C 0.672 1.442 0.385
C -0.096 0.194 0.143
N -0.217 -0.634 1.333
C -1.509 0.576 -0.320
O -2.259 1.180 0.708
C 0.575 -0.594 -0.979
C 1.981 -1.056 -0.696
O 2.517 -0.994 0.383
H 0.708 -0.917 1.633
H -0.609 -0.073 2.080
H -1.445 1.293 -1.137
H -1.993 -0.334 -0.680
H -2.670 0.486 1.226
H 0.592 -0.007 -1.901
H -0.020 -1.489 -1.182
H 2.510 -1.490 -1.560

CN1CCOC1

conformer	shape	relative energy (kcal/mol)
1	differs in other angles	0.00
2	differs in other angles	0.66

15
CN1CCOC1 conformer 1, 0.00 kcal/mol
C -1.531 0.585 -0.307
N -0.584 -0.516 -0.477
C 0.722 -0.027 -0.924
C 1.422 0.429 0.373
O 0.707 -0.223 1.420
C -0.230 -1.103 0.789
H -1.169 1.365 0.373
H -2.466 0.191 0.086
H -1.732 1.032 -1.278
H 0.611 0.766 -1.658
H 1.268 -0.852 -1.379
H 2.472 0.135 0.393
H 1.355 1.506 0.530
H -1.090 -1.215 1.444
H 0.243 -2.073 0.615

15
CN1CCOC1 conformer 2, 0.66 kcal/mol
C -0.085 1.831 0.103
N 0.225 0.498 -0.367
C 0.719 -0.387 0.675
C 0.552 -1.738 0.003
O -0.589 -1.578 -0.844
C -0.947 -0.214 -0.839
H -0.818 1.821 0.924
H -0.489 2.426 -0.715
H 0.824 2.314 0.456
H 0.099 -0.325 1.584
H 1.751 -0.157 0.933
H 1.418 -1.983 -0.612
H 0.365 -2.547 0.707
H -1.806 -0.059 -0.161
H -1.220 0.096 -1.847

CCc1cc(OC)cnn1

conformer	shape	relative energy (kcal/mol)
1	C1-C2-C3-C4 -91°; C4-C5-O6-C7 1°	0.00
2	C1-C2-C3-C4 86°; C4-C5-O6-C7 -1°	0.00
3	C1-C2-C3-C4 100°; C4-C5-O6-C7 179°	0.51
4	C1-C2-C3-C4 88°; C4-C5-O6-C7 179°	0.55
5	C1-C2-C3-C4 -180°; C4-C5-O6-C7 180°	1.40

NCNC(=O)CC=O

conformer	shape	relative energy (kcal/mol)
1	H9-N1-C2-N3 58°; N1-C2-N3-C4 68°; C2-N3-C4-O5 2°; N3-C4-C6-C7 11°; C4-C6-C7-O8 -6°; hydrogen bond N3-H···O8 1.97 Å	0.00
2	H9-N1-C2-N3 -62°; N1-C2-N3-C4 69°; C2-N3-C4-O5 1°; N3-C4-C6-C7 -122°; C4-C6-C7-O8 137°	1.46
3	H9-N1-C2-N3 75°; N1-C2-N3-C4 -71°; C2-N3-C4-O5 -6°; N3-C4-C6-C7 -23°; C4-C6-C7-O8 13°; hydrogen bond N3-H···O8 1.97 Å	1.56
4	H9-N1-C2-N3 -168°; N1-C2-N3-C4 -74°; C2-N3-C4-O5 -8°; N3-C4-C6-C7 120°; C4-C6-C7-O8 -134°	2.60

16
NCNC(=O)CC=O conformer 1, 0.00 kcal/mol
N 0.681 -2.530 0.671
C 1.325 -1.245 0.783
N 0.667 -0.137 0.099
C -0.526 0.307 0.535
O -1.092 -0.152 1.517
C -1.178 1.451 -0.226
C -0.643 1.914 -1.551
O 0.367 1.531 -2.095
H 0.585 -2.803 -0.297
H -0.245 -2.473 1.074
H 2.333 -1.309 0.380
H 1.387 -0.994 1.839
H 1.019 0.233 -0.771
H -1.184 2.321 0.437
H -2.232 1.199 -0.357
H -1.263 2.687 -2.037

16
NCNC(=O)CC=O conformer 2, 1.46 kcal/mol
N 1.274 -1.391 -2.067
C 1.648 -0.906 -0.766
N 0.833 0.184 -0.230
C -0.449 -0.039 0.138
O -0.970 -1.141 0.065
C -1.211 1.153 0.679
C -1.706 0.857 2.077
O -1.647 1.656 2.977
H 0.334 -1.762 -2.032
H 1.295 -0.651 -2.755
H 1.585 -1.736 -0.067
H 2.674 -0.548 -0.791
H 1.205 1.115 -0.178
H -0.640 2.078 0.689
H -2.091 1.278 0.044
H -2.133 -0.148 2.218

16
NCNC(=O)CC=O conformer 3, 1.56 kcal/mol
N -1.643 1.291 -1.413
C -1.580 1.066 0.023
N -0.321 0.464 0.398
C -0.083 -0.819 0.059
O -0.921 -1.542 -0.460
C 1.284 -1.386 0.403
C 2.461 -0.475 0.613
O 2.423 0.725 0.755
H -1.791 0.401 -1.874
H -2.436 1.878 -1.634
H -1.650 2.025 0.531
H -2.370 0.412 0.396
H 0.482 1.042 0.597
H 1.175 -1.970 1.323
H 1.540 -2.115 -0.366
H 3.432 -0.998 0.647

16
NCNC(=O)CC=O conformer 4, 2.60 kcal/mol
N -1.448 -1.902 -1.201
C -0.131 -1.333 -1.440
N 0.397 -0.738 -0.232
C -0.108 0.444 0.202
O -0.889 1.110 -0.457
C 0.398 0.932 1.543
C 1.080 2.270 1.373
O 2.143 2.536 1.876
H -1.722 -2.481 -1.983
H -2.124 -1.151 -1.135
H -0.122 -0.551 -2.200
H 0.544 -2.128 -1.744
H 0.849 -1.335 0.438
H -0.482 1.089 2.171
H 1.079 0.243 2.037
H 0.535 2.995 0.750

CC(=O)[C@@H]1C[C@H](F)CO1

conformer	shape	relative energy (kcal/mol)
1	C1-C2-C4-C5 123°	0.00
2	C1-C2-C4-C5 -64°	2.78
3	C1-C2-C4-C5 -77°	2.99

18
CC(=O)[C@@H]1C[C@H](F)CO1 conformer 1, 0.00 kcal/mol
C 2.071 0.902 0.499
C 1.572 -0.309 -0.230
O 2.159 -0.817 -1.159
C 0.266 -0.950 0.244
C -0.768 -1.022 -0.879
C -1.513 0.279 -0.682
F -0.747 1.316 -1.217
C -1.536 0.418 0.823
O -0.349 -0.214 1.298
H 1.350 1.711 0.384
H 3.033 1.194 0.092
H 2.146 0.694 1.565
H 0.527 -1.940 0.621
H -1.449 -1.857 -0.718
H -0.313 -1.108 -1.861
H -2.495 0.325 -1.146
H -1.538 1.462 1.129
H -2.413 -0.084 1.238

18
CC(=O)[C@@H]1C[C@H](F)CO1 conformer 2, 2.78 kcal/mol
C 0.615 1.076 2.091
C -0.502 0.566 1.215
O -1.537 1.168 1.069
C -0.251 -0.768 0.508
C 0.907 -0.696 -0.491
C 0.220 -0.080 -1.696
F 0.313 1.308 -1.606
C -1.240 -0.508 -1.541
O -1.346 -1.167 -0.279
H 1.326 1.623 1.471
H 0.207 1.757 2.832
H 1.151 0.262 2.578
H -0.093 -1.527 1.275
H 1.763 -0.106 -0.176
H 1.235 -1.708 -0.726
H 0.659 -0.361 -2.650
H -1.552 -1.215 -2.307
H -1.875 0.377 -1.566

18
CC(=O)[C@@H]1C[C@H](F)CO1 conformer 3, 2.99 kcal/mol
C 0.512 1.833 -1.646
C 0.928 0.632 -0.836
O 2.017 0.537 -0.324
C -0.104 -0.490 -0.725
C -1.218 -0.158 0.275
C -0.587 -0.566 1.596
F 0.035 0.538 2.171
C 0.464 -1.605 1.199
O 0.453 -1.681 -0.226
H 0.582 1.579 -2.705
H -0.520 2.118 -1.447
H 1.178 2.664 -1.437
H -0.495 -0.695 -1.723
H -2.081 -0.786 0.065
H -1.531 0.883 0.297
H -1.306 -0.931 2.325
H 1.437 -1.275 1.559
H 0.238 -2.598 1.580

CC[C@@H]1CC[C@@H](C=O)[C@@H]2N[C@@H]2N1

conformer	shape	relative energy (kcal/mol)
1	C1-C2-C3-C4 -171°; C5-C6-C7-O8 119°	0.00
2	C1-C2-C3-C4 -170°; C5-C6-C7-O8 -2°	0.24
3	C1-C2-C3-C4 -62°; C5-C6-C7-O8 116°	0.30
4	C1-C2-C3-C4 62°; C5-C6-C7-O8 117°	0.84
5	C1-C2-C3-C4 67°; C5-C6-C7-O8 -1°	0.99